**Conformers, calculated (gas phase, atoms numbered as in the SMILES, hydrogens last, ±0.004 eV)**

**COc1ccc(C(=C=O)CN)cc1**

conformer  shape                                                                      energy above the lowest (eV)
1          C1-O2-C3-C4 1°; C5-C6-C7-C8 -165°; C6-C7-C10-N11 65°; C7-C10-N11-H21 -55°  0.000
2          C1-O2-C3-C4 -1°; C5-C6-C7-C8 16°; C6-C7-C10-N11 64°; C7-C10-N11-H21 60°    0.006
3          C1-O2-C3-C4 1°; C5-C6-C7-C8 170°; C6-C7-C10-N11 70°; C7-C10-N11-H21 59°    0.034
4          C1-O2-C3-C4 180°; C5-C6-C7-C8 163°; C6-C7-C10-N11 73°; C7-C10-N11-H21 61°  0.039

**CC(=O)NCc1ccncc1**

conformer  shape                                                 energy above the lowest (eV)
1          C1-C2-N4-C5 -176°; C2-N4-C5-C6 90°; N4-C5-C6-C7 -72°  0.000
2          C1-C2-N4-C5 -179°; C2-N4-C5-C6 95°; N4-C5-C6-C7 -63°  0.000
3          C1-C2-N4-C5 12°; C2-N4-C5-C6 78°; N4-C5-C6-C7 2°      0.108
4          C1-C2-N4-C5 -10°; C2-N4-C5-C6 144°; N4-C5-C6-C7 152°  0.155

**CC(C)(C)c1ccc(NC(=O)c2ccccc2NO)cc1**

conformer  shape                                                                                                                              energy above the lowest (eV)
1          C1-C2-C5-C6 -1°; C7-C8-N9-C10 1°; C8-N9-C10-O11 2°; N9-C10-C12-C13 33°; C16-C17-N18-O19 24°; hydrogen bond N18-H···O11 1.97 Å      0.000
2          C1-C2-C5-C6 123°; C7-C8-N9-C10 -168°; C8-N9-C10-O11 1°; N9-C10-C12-C13 35°; C16-C17-N18-O19 23°; hydrogen bond N18-H···O11 1.99 Å  0.000
3          C1-C2-C5-C6 -179°; C7-C8-N9-C10 16°; C8-N9-C10-O11 0°; N9-C10-C12-C13 23°; C16-C17-N18-O19 -37°; hydrogen bond N18-H···O11 1.93 Å  0.051
4          C1-C2-C5-C6 179°; C7-C8-N9-C10 1°; C8-N9-C10-O11 2°; N9-C10-C12-C13 -153°; C16-C17-N18-O19 -110°                                   0.081
5          C1-C2-C5-C6 -121°; C7-C8-N9-C10 5°; C8-N9-C10-O11 1°; N9-C10-C12-C13 -150°; C16-C17-N18-O19 -15°                                   0.095

**CC(=O)C[C@@H](O)/C=C\C(=O)Br**

conformer  shape                                                                                                                         energy above the lowest (eV)
1          C1-C2-C4-C5 167°; C2-C4-C5-O6 64°; C4-C5-O6-H18 -62°; C4-C5-C7-C8 81°; C7-C8-C9-O10 -11°; hydrogen bond O6-H···O3 2.05 Å      0.000
2          C1-C2-C4-C5 -172°; C2-C4-C5-O6 -61°; C4-C5-O6-H18 58°; C4-C5-C7-C8 81°; C7-C8-C9-O10 -12°; hydrogen bond O6-H···O3 2.08 Å     0.032
3          C1-C2-C4-C5 -178°; C2-C4-C5-O6 176°; C4-C5-O6-H18 -166°; C4-C5-C7-C8 170°; C7-C8-C9-O10 17°; hydrogen bond O6-H···O10 2.07 Å  0.128
4          C1-C2-C4-C5 179°; C2-C4-C5-O6 170°; C4-C5-O6-H18 61°; C4-C5-C7-C8 -76°; C7-C8-C9-O10 -2°; hydrogen bond O6-H···O10 1.91 Å     0.145
5          C1-C2-C4-C5 168°; C2-C4-C5-O6 65°; C4-C5-O6-H18 -65°; C4-C5-C7-C8 94°; C7-C8-C9-O10 157°; hydrogen bond O6-H···O3 2.09 Å      0.164